**Conformers, calculated (isolated molecules, atoms numbered as in the SMILES, hydrogens last, from a machine-learned potential, ±0.4 kJ/mol)**

NCCOCOC[SiH3]

| conformer | shape | ΔE (kJ/mol) |
| --- | --- | --- |
| 1 | H9-N1-C2-C3 -179°; N1-C2-C3-O4 65°; C2-C3-O4-C5 -172°; C3-O4-C5-O6 -66°; O4-C5-O6-C7 -65° | 0.0 |
| 2 | H9-N1-C2-C3 169°; N1-C2-C3-O4 82°; C2-C3-O4-C5 -77°; C3-O4-C5-O6 86°; O4-C5-O6-C7 65°; hydrogen bond N1-H···O6 2.09 Å | 4.9 |
| 3 | H9-N1-C2-C3 -178°; N1-C2-C3-O4 63°; C2-C3-O4-C5 -172°; C3-O4-C5-O6 -70°; O4-C5-O6-C7 -68° | 6.1 |
| 4 | H9-N1-C2-C3 -60°; N1-C2-C3-O4 179°; C2-C3-O4-C5 87°; C3-O4-C5-O6 69°; O4-C5-O6-C7 66° | 9.9 |
| 5 | H9-N1-C2-C3 -59°; N1-C2-C3-O4 180°; C2-C3-O4-C5 176°; C3-O4-C5-O6 66°; O4-C5-O6-C7 67° | 12.0 |

NCCOCOCc1ccc(F)cc1

| conformer | shape | ΔE (kJ/mol) |
| --- | --- | --- |
| 1 | H15-N1-C2-C3 67°; N1-C2-C3-O4 -63°; C2-C3-O4-C5 166°; C3-O4-C5-O6 -66°; O4-C5-O6-C7 -68° | 0.0 |
| 2 | H15-N1-C2-C3 -59°; N1-C2-C3-O4 -176°; C2-C3-O4-C5 -177°; C3-O4-C5-O6 -65°; O4-C5-O6-C7 -62° | 5.7 |
| 3 | H15-N1-C2-C3 -55°; N1-C2-C3-O4 62°; C2-C3-O4-C5 -177°; C3-O4-C5-O6 67°; O4-C5-O6-C7 67° | 5.8 |
| 4 | H15-N1-C2-C3 -174°; N1-C2-C3-O4 62°; C2-C3-O4-C5 86°; C3-O4-C5-O6 69°; O4-C5-O6-C7 61° | 5.9 |
| 5 | H15-N1-C2-C3 -70°; N1-C2-C3-O4 -81°; C2-C3-O4-C5 88°; C3-O4-C5-O6 -81°; O4-C5-O6-C7 -66°; hydrogen bond N1-H···O6 2.09 Å | 7.7 |

NCCOCOCc1ccc([N+](=O)[O-])cc1

| conformer | shape | ΔE (kJ/mol) |
| --- | --- | --- |
| 1 | H17-N1-C2-C3 -60°; N1-C2-C3-O4 66°; C2-C3-O4-C5 175°; C3-O4-C5-O6 71°; O4-C5-O6-C7 71° | 0.0 |
| 2 | H17-N1-C2-C3 -62°; N1-C2-C3-O4 64°; C2-C3-O4-C5 -170°; C3-O4-C5-O6 -66°; O4-C5-O6-C7 -66° | 1.7 |
| 3 | H17-N1-C2-C3 63°; N1-C2-C3-O4 61°; C2-C3-O4-C5 -176°; C3-O4-C5-O6 -68°; O4-C5-O6-C7 -63° | 2.8 |
| 4 | H17-N1-C2-C3 -70°; N1-C2-C3-O4 59°; C2-C3-O4-C5 -172°; C3-O4-C5-O6 155°; O4-C5-O6-C7 -59° | 6.9 |
| 5 | H17-N1-C2-C3 53°; N1-C2-C3-O4 -60°; C2-C3-O4-C5 -92°; C3-O4-C5-O6 -72°; O4-C5-O6-C7 -60° | 8.1 |

NCOCOCB(O)O

| conformer | shape | ΔE (kJ/mol) |
| --- | --- | --- |
| 1 | H10-N1-C2-O3 57°; N1-C2-O3-C4 -171°; C2-O3-C4-O5 -70°; O3-C4-O5-C6 177°; C4-O5-C6-B7 179°; hydrogen bond O8-H···O5 2.16 Å | 0.0 |
| 2 | H10-N1-C2-O3 -70°; N1-C2-O3-C4 76°; C2-O3-C4-O5 72°; O3-C4-O5-C6 -177°; C4-O5-C6-B7 -176°; hydrogen bond O8-H···O5 2.16 Å | 1.6 |
| 3 | H10-N1-C2-O3 -157°; N1-C2-O3-C4 -171°; C2-O3-C4-O5 -66°; O3-C4-O5-C6 -65°; C4-O5-C6-B7 -179°; hydrogen bond O9-H···O5 2.15 Å | 6.4 |
| 4 | H10-N1-C2-O3 -156°; N1-C2-O3-C4 -172°; C2-O3-C4-O5 -67°; O3-C4-O5-C6 -64°; C4-O5-C6-B7 179°; hydrogen bond O9-H···O5 2.15 Å | 15.7 |

NCOCOCC(=O)O

| conformer | shape | ΔE (kJ/mol) |
| --- | --- | --- |
| 1 | H10-N1-C2-O3 -57°; N1-C2-O3-C4 176°; C2-O3-C4-O5 70°; O3-C4-O5-C6 67°; C4-O5-C6-C7 77° | 0.0 |
| 2 | H10-N1-C2-O3 141°; N1-C2-O3-C4 72°; C2-O3-C4-O5 -78°; O3-C4-O5-C6 -80°; C4-O5-C6-C7 100°; hydrogen bond O9-H···N1 1.84 Å | 0.2 |
| 3 | H10-N1-C2-O3 -62°; N1-C2-O3-C4 156°; C2-O3-C4-O5 -83°; O3-C4-O5-C6 -62°; C4-O5-C6-C7 95°; hydrogen bond O9-H···O5 2.01 Å | 3.0 |
| 4 | H10-N1-C2-O3 -55°; N1-C2-O3-C4 -71°; C2-O3-C4-O5 85°; O3-C4-O5-C6 -169°; C4-O5-C6-C7 81° | 5.1 |
| 5 | H10-N1-C2-O3 -60°; N1-C2-O3-C4 178°; C2-O3-C4-O5 -172°; O3-C4-O5-C6 75°; C4-O5-C6-C7 -99°; hydrogen bond O9-H···O3 1.81 Å | 10.6 |

NCOCOCCCl

| conformer | shape | ΔE (kJ/mol) |
| --- | --- | --- |
| 1 | H9-N1-C2-O3 -60°; N1-C2-O3-C4 -85°; C2-O3-C4-O5 71°; O3-C4-O5-C6 68°; C4-O5-C6-C7 179° | 0.0 |
| 2 | H9-N1-C2-O3 56°; N1-C2-O3-C4 -175°; C2-O3-C4-O5 -66°; O3-C4-O5-C6 -67°; C4-O5-C6-C7 166° | 0.4 |
| 3 | H9-N1-C2-O3 57°; N1-C2-O3-C4 -174°; C2-O3-C4-O5 -67°; O3-C4-O5-C6 -69°; C4-O5-C6-C7 -91° | 4.2 |
| 4 | H9-N1-C2-O3 58°; N1-C2-O3-C4 85°; C2-O3-C4-O5 -70°; O3-C4-O5-C6 174°; C4-O5-C6-C7 -169° | 8.0 |
| 5 | H9-N1-C2-O3 -62°; N1-C2-O3-C4 -91°; C2-O3-C4-O5 66°; O3-C4-O5-C6 179°; C4-O5-C6-C7 177° | 9.1 |